Conformers of COC(=O)C[C@@H](CN)C(=O)O (computed, isolated molecules, atoms numbered as in the SMILES, hydrogens last, from a machine-learned potential, ±0.4 kJ/mol):

conformer,shape,ΔE (kJ/mol)
1,C1-O2-C3-O4 0°; O2-C3-C5-C6 90°; C3-C5-C6-C7 49°; C5-C6-C7-N8 55°; C6-C7-N8-H20 163°; hydrogen bond O11-H···N8 1.79 Å,0.00
2,C1-O2-C3-O4 1°; O2-C3-C5-C6 176°; C3-C5-C6-C7 176°; C5-C6-C7-N8 55°; C6-C7-N8-H20 179°,7.05
3,C1-O2-C3-O4 -2°; O2-C3-C5-C6 -155°; C3-C5-C6-C7 81°; C5-C6-C7-N8 -50°; C6-C7-N8-H20 -64°,7.52
4,C1-O2-C3-O4 1°; O2-C3-C5-C6 -168°; C3-C5-C6-C7 157°; C5-C6-C7-N8 -63°; C6-C7-N8-H20 166°; hydrogen bond O11-H···O4 1.80 Å,7.68
5,C1-O2-C3-O4 2°; O2-C3-C5-C6 -170°; C3-C5-C6-C7 159°; C5-C6-C7-N8 -177°; C6-C7-N8-H20 58°; hydrogen bond O11-H···O4 1.81 Å,8.15